Computed geometry (isolated molecules, Å, at the energy minimum)

CC(C)(C)[C@@H]1CC[C@H](C(=O)O)C1, C10H18O2

30
CC(C)(C)[C@@H]1CC[C@H](C(=O)O)C1
H 1.074 -3.036 0.452
H 0.825 0.913 1.224
C -0.344 2.444 -1.002
H 0.206 2.777 -0.122
H 1.580 -2.421 3.785
C -0.921 1.042 -0.805
C -0.144 -1.423 -0.437
H -0.579 -1.909 -1.309
H 2.868 -1.078 0.963
C -1.816 1.037 0.435
H -1.165 0.696 -2.936
C -1.770 0.690 -2.027
H -1.144 3.162 -1.187
H -2.576 1.414 -2.153
H -2.361 0.098 0.531
H -0.862 -1.489 0.383
C 0.240 0.038 -0.693
H -2.552 1.838 0.358
H -1.249 1.187 1.353
H 0.335 2.468 -1.857
H 1.831 -2.163 -0.878
O 0.371 -0.733 2.895
H 0.763 0.065 -1.657
H 2.102 0.946 0.018
C 1.278 0.352 0.409
C 1.289 -1.278 2.337
O 1.985 -2.280 2.919
C 1.175 -2.056 -0.013
C 1.782 -1.002 0.941
H -2.221 -0.297 -1.926

Rotational constants (GHz): 1.812, 0.558, 0.521

C=CC/C(=C/C(N)=O)C1CC1, C9H13NO

24
C=CC/C(=C/C(N)=O)C1CC1
C -0.927 -1.937 1.539
H 0.969 0.940 -1.420
C -0.299 -0.002 -0.060
H 0.985 -1.128 -4.235
H -1.055 -3.004 1.453
H 0.574 2.821 -0.117
O -0.623 -1.755 -2.489
H 2.737 3.140 0.933
H 0.341 0.520 1.910
C 0.909 2.130 0.649
C -0.031 1.027 1.016
H -2.134 -0.170 2.092
H -3.099 -1.522 1.356
C 0.140 -0.805 -2.418
H 1.702 0.171 -3.361
H 2.463 1.647 1.986
H -1.545 -1.690 -0.554
C -2.134 -1.057 1.478
H -0.994 1.465 1.295
H -0.112 -1.625 2.175
C 2.099 2.316 1.217
N 0.945 -0.474 -3.474
C -1.202 -1.119 0.292
C 0.291 0.112 -1.264

Rotational constants (GHz): 1.119, 0.884, 0.529

C=CC/C(=C\C(N)=O)C1CC1, C9H13NO

24
C=CC/C(=C\C(N)=O)C1CC1
H -2.472 -1.179 -1.028
O 0.235 1.225 2.644
H -0.087 -2.705 -2.282
H 3.214 0.537 -1.658
C -0.318 -0.706 -1.317
H 0.293 -0.268 -2.097
H -2.048 0.227 0.477
H -1.951 -1.066 -2.765
H 3.215 2.368 -1.403
C -1.659 -1.219 -1.737
C 2.849 1.395 -1.108
N -1.999 1.037 2.874
H 1.944 -0.875 -0.159
H 1.579 -0.160 1.430
C -0.040 -0.138 0.026
C 1.431 -0.061 0.357
C -0.837 0.875 2.177
H -0.616 -2.759 -0.536
C 1.991 1.256 -0.098
H -2.859 0.631 2.560
H 1.638 2.123 0.446
C -1.026 0.291 0.829
C -0.549 -2.192 -1.453
H -1.932 1.362 3.821

Rotational constants (GHz): 1.179, 0.880, 0.547